# Enthalpies of homolysis (computed, gas phase, 298.15 K, some bonds left out, ±0.019 eV)

## CC(O)=CC(C)C

{"bond": "C-C", "radicals_formed": "[CH3] + CC(C)C=[C]O", "enthalpy_of_homolysis_ev": 4.442}
{"bond": "C-O", "radicals_formed": "C[C]=CC(C)C + [OH]", "enthalpy_of_homolysis_ev": 4.712}
{"bond": "C-C", "radicals_formed": "[CH]=C(C)O + C[CH]C", "enthalpy_of_homolysis_ev": 4.338}
{"bond": "C-C", "radicals_formed": "C[CH]C=C(C)O + [CH3]", "enthalpy_of_homolysis_ev": 3.248}
{"bond": "C-H", "radicals_formed": "[CH2]C(O)=CC(C)C + [H]", "enthalpy_of_homolysis_ev": 3.855}
{"bond": "O-H", "radicals_formed": "CC([O])=CC(C)C + [H]", "enthalpy_of_homolysis_ev": 3.534}
{"bond": "C-H", "radicals_formed": "CC(O)=[C]C(C)C + [H]", "enthalpy_of_homolysis_ev": 4.788}
{"bond": "C-H", "radicals_formed": "C[C](C)C=C(C)O + [H]", "enthalpy_of_homolysis_ev": 3.693}
{"bond": "C-H", "radicals_formed": "[CH2]C(C)C=C(C)O + [H]", "enthalpy_of_homolysis_ev": 4.425}

## CC(O)=CC1CC1

{"bond": "C-C", "radicals_formed": "[CH3] + O[C]=CC1CC1", "enthalpy_of_homolysis_ev": 4.526}
{"bond": "C-O", "radicals_formed": "C[C]=CC1CC1 + [OH]", "enthalpy_of_homolysis_ev": 4.773}
{"bond": "C-C", "radicals_formed": "[CH]=C(C)O + [CH]1CC1", "enthalpy_of_homolysis_ev": 4.886}
{"bond": "C-H", "radicals_formed": "[CH2]C(O)=CC1CC1 + [H]", "enthalpy_of_homolysis_ev": 3.881}
{"bond": "O-H", "radicals_formed": "CC([O])=CC1CC1 + [H]", "enthalpy_of_homolysis_ev": 3.460}
{"bond": "C-H", "radicals_formed": "CC(O)=[C]C1CC1 + [H]", "enthalpy_of_homolysis_ev": 4.769}
{"bond": "C-H", "radicals_formed": "CC(O)=C[C]1CC1 + [H]", "enthalpy_of_homolysis_ev": 4.064}
{"bond": "C-H", "radicals_formed": "CC(O)=CC1[CH]C1 + [H]", "enthalpy_of_homolysis_ev": 4.688}

## CC(O)=CC=O

{"bond": "C-O", "radicals_formed": "C[C]=CC=O + [OH]", "enthalpy_of_homolysis_ev": 5.171}
{"bond": "C-C", "radicals_formed": "[CH]=C(C)O + [CH]=O", "enthalpy_of_homolysis_ev": 4.741}
{"bond": "C-H", "radicals_formed": "[CH2]C(O)=CC=O + [H]", "enthalpy_of_homolysis_ev": 3.945}
{"bond": "O-H", "radicals_formed": "CC([O])=CC=O + [H]", "enthalpy_of_homolysis_ev": 4.089}
{"bond": "C-H", "radicals_formed": "CC(O)=[C]C=O + [H]", "enthalpy_of_homolysis_ev": 5.081}
{"bond": "C-H", "radicals_formed": "CC(O)=C[C]=O + [H]", "enthalpy_of_homolysis_ev": 4.053}

## CC(O)=CCCO

{"bond": "C-C", "radicals_formed": "[CH3] + O[C]=CCCO", "enthalpy_of_homolysis_ev": 4.454}
{"bond": "C-O", "radicals_formed": "C[C]=CCCO + [OH]", "enthalpy_of_homolysis_ev": 4.812}
{"bond": "C-C", "radicals_formed": "[CH]=C(C)O + [CH2]CO", "enthalpy_of_homolysis_ev": 4.561}
{"bond": "C-C", "radicals_formed": "[CH2]C=C(C)O + [CH2]O", "enthalpy_of_homolysis_ev": 3.172}
{"bond": "C-O", "radicals_formed": "[CH2]CC=C(C)O + [OH]", "enthalpy_of_homolysis_ev": 4.235}
{"bond": "C-H", "radicals_formed": "[CH2]C(O)=CCCO + [H]", "enthalpy_of_homolysis_ev": 3.861}
{"bond": "O-H", "radicals_formed": "CC([O])=CCCO + [H]", "enthalpy_of_homolysis_ev": 3.609}
{"bond": "C-H", "radicals_formed": "CC(O)=[C]CCO + [H]", "enthalpy_of_homolysis_ev": 4.818}
{"bond": "C-H", "radicals_formed": "CC(O)=C[CH]CO + [H]", "enthalpy_of_homolysis_ev": 3.624}
{"bond": "C-H", "radicals_formed": "CC(O)=CC[CH]O + [H]", "enthalpy_of_homolysis_ev": 4.182}
{"bond": "O-H", "radicals_formed": "CC(O)=CCC[O] + [H]", "enthalpy_of_homolysis_ev": 4.569}

## CC(O)=CCN

{"bond": "C-C", "radicals_formed": "[CH3] + NCC=[C]O", "enthalpy_of_homolysis_ev": 4.489}
{"bond": "C-O", "radicals_formed": "C[C]=CCN + [OH]", "enthalpy_of_homolysis_ev": 4.935}
{"bond": "C-C", "radicals_formed": "[CH]=C(C)O + [CH2]N", "enthalpy_of_homolysis_ev": 4.311}
{"bond": "C-N", "radicals_formed": "[CH2]C=C(C)O + [NH2]", "enthalpy_of_homolysis_ev": 3.203}
{"bond": "C-H", "radicals_formed": "[CH2]C(O)=CCN + [H]", "enthalpy_of_homolysis_ev": 3.881}
{"bond": "O-H", "radicals_formed": "CC([O])=CCN + [H]", "enthalpy_of_homolysis_ev": 3.748}
{"bond": "C-H", "radicals_formed": "CC(O)=[C]CN + [H]", "enthalpy_of_homolysis_ev": 4.934}
{"bond": "C-H", "radicals_formed": "CC(O)=C[CH]N + [H]", "enthalpy_of_homolysis_ev": 3.567}
{"bond": "N-H", "radicals_formed": "CC(O)=CC[NH] + [H]", "enthalpy_of_homolysis_ev": 4.346}

## CC(O)=CP(C)C

{"bond": "C-C", "radicals_formed": "[CH3] + CP(C)C=[C]O", "enthalpy_of_homolysis_ev": 4.510}
{"bond": "C-O", "radicals_formed": "C[C]=CP(C)C + [OH]", "enthalpy_of_homolysis_ev": 4.828}
{"bond": "C-P", "radicals_formed": "[CH]=C(C)O + C[P]C", "enthalpy_of_homolysis_ev": 3.916}
{"bond": "C-P", "radicals_formed": "C[P]C=C(C)O + [CH3]", "enthalpy_of_homolysis_ev": 3.050}
{"bond": "C-H", "radicals_formed": "[CH2]C(O)=CP(C)C + [H]", "enthalpy_of_homolysis_ev": 3.925}
{"bond": "O-H", "radicals_formed": "CC([O])=CP(C)C + [H]", "enthalpy_of_homolysis_ev": 3.571}
{"bond": "C-H", "radicals_formed": "CC(O)=[C]P(C)C + [H]", "enthalpy_of_homolysis_ev": 4.541}
{"bond": "C-H", "radicals_formed": "[CH2]P(C)C=C(C)O + [H]", "enthalpy_of_homolysis_ev": 4.233}

## CC(O)=CS

{"bond": "C-C", "radicals_formed": "[CH3] + O[C]=CS", "enthalpy_of_homolysis_ev": 4.604}
{"bond": "C-O", "radicals_formed": "C[C]=CS + [OH]", "enthalpy_of_homolysis_ev": 4.888}
{"bond": "C-S", "radicals_formed": "[CH]=C(C)O + [SH]", "enthalpy_of_homolysis_ev": 3.973}
{"bond": "C-H", "radicals_formed": "[CH2]C(O)=CS + [H]", "enthalpy_of_homolysis_ev": 3.867}
{"bond": "O-H", "radicals_formed": "CC([O])=CS + [H]", "enthalpy_of_homolysis_ev": 3.314}
{"bond": "C-H", "radicals_formed": "CC(O)=[C]S + [H]", "enthalpy_of_homolysis_ev": 4.686}
{"bond": "S-H", "radicals_formed": "CC(O)=C[S] + [H]", "enthalpy_of_homolysis_ev": 3.113}

## CC(S)=Cc1ccc(F)cc1

{"bond": "C-C", "radicals_formed": "[CH3] + Fc1ccc(C=[C]S)cc1", "enthalpy_of_homolysis_ev": 4.115}
{"bond": "C-S", "radicals_formed": "C[C]=Cc1ccc(F)cc1 + [SH]", "enthalpy_of_homolysis_ev": 3.628}
{"bond": "C-C", "radicals_formed": "[CH]=C(C)S + Fc1cc[c]cc1", "enthalpy_of_homolysis_ev": 5.058}
{"bond": "C-F", "radicals_formed": "CC(S)=Cc1cc[c]cc1 + [F]", "enthalpy_of_homolysis_ev": 5.493}
{"bond": "C-H", "radicals_formed": "[CH2]C(S)=Cc1ccc(F)cc1 + [H]", "enthalpy_of_homolysis_ev": 3.759}
{"bond": "S-H", "radicals_formed": "CC([S])=Cc1ccc(F)cc1 + [H]", "enthalpy_of_homolysis_ev": 3.442}
{"bond": "C-H", "radicals_formed": "CC(S)=[C]c1ccc(F)cc1 + [H]", "enthalpy_of_homolysis_ev": 4.465}
{"bond": "C-H", "radicals_formed": "CC(S)=Cc1[c]cc(F)cc1 + [H]", "enthalpy_of_homolysis_ev": 4.775}
{"bond": "C-H", "radicals_formed": "CC(S)=Cc1c[c]c(F)cc1 + [H]", "enthalpy_of_homolysis_ev": 4.988}